Deprotonation enthalpies (computed, isolated molecules, 298.15 K, ±0.5 kcal/mol)

C=CCC(O)(CC(N)=O)OC:

ion formed: atom | deprotonation enthalpy (kcal/mol)
C=CCC([O-])(CC(N)=O)OC: O | 348.1
C=CCC(O)(CC([NH-])=O)OC: N | 349.1
C=CCC(O)([CH-]C(N)=O)OC: C | 363.1

Cc1ccc(CO)nn1:

Cc1ccc(C[O-])nn1: O | 365.6